Isomers of C7H13BrClNO (calculated, gas phase, 298.15 K, ±0.9 kJ/mol)

| isomer | enthalpy above the lowest of these (kJ/mol) |
| --- | --- |
| CN(C)[C@@H]1C[C@H]([C@](O)(Cl)Br)C1 | 0 |
| CN(C)[C@@H]1C[C@@H]([C@](O)(Cl)Br)C1 | 2 |